Reaction enthalpies from bond strengths (computed, gas phase, 298.15 K, bond dissociation enthalpies in kcal/mol, machine-learned potential, ±0.5 kcal/mol)

C#CC1CC(C=O)OC1=O + [H][H] -> C#CC1CCOC1=O + C=O; broken C-C in C#CC1CC(C=O)OC1=O 79.4, H-H in [H][H] 104.1; formed C-H in C#CC1CCOC1=O 97.4, C-H in C=O 88.1; ΔH 183.5 - 185.5 = -2.0 kcal/mol